Computed positions (Å), a relaxed molecule. Atoms in no particular order

atom x y z
O1 -4.222 -0.183 0.506
H2 -3.258 1.932 2.496
H3 0.247 -1.293 -2.100
H4 3.451 0.002 -3.335
C5 -3.314 0.262 1.170
C6 -2.252 -0.651 1.764
C7 3.832 -0.133 -0.794
H8 2.121 -1.146 -3.236
H9 1.783 0.577 -3.190
C10 -0.921 -1.028 -0.336
H11 2.172 0.709 1.157
H12 -2.640 -1.667 1.735
H13 4.726 -0.043 -1.395
C14 2.488 -0.188 -2.866
H15 -1.796 -1.500 -0.764
C16 0.158 0.079 1.491
C17 2.626 -0.198 -1.369
H18 -2.148 2.056 1.140
C19 -3.150 1.737 1.428
C20 1.317 0.200 0.736
C21 -0.974 -0.543 0.970
H22 -3.897 2.297 0.875
H23 3.959 -0.186 0.278
H24 0.132 0.480 2.497
H25 -2.064 -0.369 2.801
C26 1.385 -0.303 -0.567
C27 0.238 -0.905 -1.092

Bonds of each atom but hydrogen, with their lengths:
O1: C5 1.210
C5: O1 1.210, C6 1.521, C19 1.506
C6: C5 1.521, H12 1.088, C21 1.508, H25 1.091
C7: H13 1.081, C17 1.338, H23 1.081
C10: H15 1.082, C21 1.394, C27 1.389
C14: H4 1.088, H8 1.091, H9 1.090, C17 1.503
C16: C20 1.389, C21 1.393, H24 1.083
C17: C7 1.338, C14 1.503, C26 1.481
C19: H2 1.091, C5 1.506, H18 1.090, H22 1.085
C20: H11 1.080, C16 1.389, C26 1.398
C21: C6 1.508, C10 1.394, C16 1.393
C26: C17 1.481, C20 1.398, C27 1.398
C27: H3 1.080, C10 1.389, C26 1.398

Double bonds: O1=C5, C7=C17
Aromatic bonds: C10:C21, C10:C27, C16:C20, C16:C21, C20:C26, C26:C27

SMILES: C=C(C)c1ccc(CC(C)=O)cc1

Atoms in the order of the SMILES: C7, C17, C14, C26, C27, C10, C21, C6, C5, C19, O1, C16, C20